Computed conformers of C=C(C)C(=N)COc1ccccc1 (isolated molecules, atoms numbered as in the SMILES, hydrogens last, ±0.1 kcal/mol):

conformer	shape	ΔE (kcal/mol)
1	C1-C2-C4-N5 -180°; C2-C4-C6-O7 180°; C4-C6-O7-C8 -179°; C6-O7-C8-C9 -1°	0.00
2	C1-C2-C4-N5 -179°; C2-C4-C6-O7 178°; C4-C6-O7-C8 -85°; C6-O7-C8-C9 -169°	0.03
3	C1-C2-C4-N5 172°; C2-C4-C6-O7 -51°; C4-C6-O7-C8 -68°; C6-O7-C8-C9 174°	1.54
4	C1-C2-C4-N5 175°; C2-C4-C6-O7 -56°; C4-C6-O7-C8 -74°; C6-O7-C8-C9 -179°	1.55
5	C1-C2-C4-N5 175°; C2-C4-C6-O7 -62°; C4-C6-O7-C8 178°; C6-O7-C8-C9 -177°	2.40